Computed geometry and vibrations (gas phase, Å, at the energy minimum)

**C#Cc1nc(Br)co1, C5H2BrNO**

Harmonic vibrations (cm^-1): 114, 121, 244, 261, 343, 427, 536, 632, 632, 649, 694, 734, 769, 962, 974, 1144, 1171, 1249, 1323, 1549, 1571, 2192, 3312, 3462
Zero-point energy: 35.8 kcal/mol
Entropy at 298.15 K (vibrations below 60 cm^-1 counted as 60): 357.6 J/(mol K)
Rotational constants (GHz): 5.899, 0.634, 0.573

10
C5H2BrNO
Br -1.9233 -2.9528 -0.5380
N 0.1702 -1.1581 0.1354
H -2.5839 0.2682 -0.9873
C 2.5121 1.4386 0.8544
C 0.3633 0.1261 0.1288
H 3.3842 1.9684 1.1483
C 1.5267 0.8312 0.5218
O -0.6931 0.8521 -0.3129
C -1.1145 -1.2942 -0.3386
C -1.6416 -0.0795 -0.6119

**CO/C(CCC#N)=N\Cc1ccc([N+](=O)[O-])cc1, C12H13N3O3**

Harmonic vibrations (cm^-1): 9, 19, 41, 54, 64, 66, 101, 111, 119, 164, 185, 205, 233, 260, 277, 299, 362, 372, 418, 436, 469, 488, 525, 557, 586, 611, 643, 686, 692, 750, 794, 820, 848, 859, 862, 876, 956, 976, 996, 1006, 1035, 1041, 1068, 1096, 1120, 1128, 1134, 1177, 1183, 1192, 1200, 1223, 1252, 1262, 1314, 1320, 1326, 1344, 1381, 1389, 1422, 1447, 1466, 1473, 1482, 1489, 1514, 1516, 1535, 1583, 1652, 1655, 1742, 2298, 3012, 3046, 3047, 3054, 3090, 3092, 3128, 3138, 3168, 3178, 3219, 3234, 3234
Zero-point energy: 151.4 kcal/mol
Entropy at 298.15 K (vibrations below 60 cm^-1 counted as 60): 575.3 J/(mol K)
Rotational constants (GHz): 0.776, 0.154, 0.129

31
C12H13N3O3
C 0.3696 -1.0485 0.3109
N 2.3681 5.2961 -1.0179
H 4.4348 0.7500 1.3936
H -3.9556 0.2816 -0.9471
C -1.9379 -0.2555 -0.3894
O 2.8906 -0.3666 0.5445
N 0.7814 0.3103 0.0129
H -1.4989 0.6815 -0.6949
N -5.2738 -1.9137 -0.2624
C 1.4072 2.8974 -0.5932
C 2.0102 0.5841 0.1437
C -3.0432 -2.6852 0.4232
C -3.8325 -1.6822 -0.1213
H 0.8898 -1.7517 -0.3471
H -3.4956 -3.6141 0.7318
H -1.0533 -3.2203 0.9848
H 4.6974 0.2451 -0.2954
H 2.9876 2.3708 0.7725
H 0.9535 2.5181 -1.5061
C 4.2734 -0.0421 0.6651
C -1.6843 -2.4515 0.5576
H 0.6201 2.9445 0.1558
O -5.9551 -1.0015 -0.7075
C 1.9270 4.2431 -0.8357
C 2.5247 1.9683 -0.1302
H 0.6611 -1.3217 1.3290
O -5.7087 -3.0059 0.0740
H 3.3098 1.9293 -0.8866
C -1.1177 -1.2398 0.1548
H 4.7544 -0.9500 1.0111
C -3.3040 -0.4702 -0.5307

**Cc1cccc2c([C@H](O)[C@H]3C[C@H](C(=O)O)CO3)cccc12, C17H18O4**

Harmonic vibrations (cm^-1): 7, 8, 40, 58, 63, 98, 148, 162, 174, 197, 200, 227, 270, 276, 288, 309, 321, 346, 400, 451, 468, 474, 486, 502, 531, 559, 577, 584, 615, 640, 660, 680, 688, 742, 751, 765, 798, 803, 823, 861, 866, 877, 896, 912, 938, 945, 987, 994, 996, 1013, 1028, 1046, 1063, 1081, 1093, 1101, 1113, 1118, 1142, 1168, 1176, 1194, 1199, 1214, 1230, 1234, 1261, 1268, 1285, 1295, 1314, 1322, 1330, 1360, 1378, 1386, 1391, 1400, 1417, 1436, 1440, 1444, 1458, 1494, 1495, 1502, 1511, 1527, 1556, 1637, 1642, 1665, 1812, 3019, 3036, 3040, 3042, 3081, 3098, 3098, 3129, 3131, 3144, 3174, 3186, 3191, 3208, 3209, 3217, 3765, 3799
Zero-point energy: 202.0 kcal/mol
Entropy at 298.15 K (vibrations below 60 cm^-1 counted as 60): 576.4 J/(mol K)
Rotational constants (GHz): 0.556, 0.161, 0.159

39
C17H18O4
H -4.0396 -0.6275 -3.1436
C 0.3780 -1.1708 -3.3285
H -3.4558 -1.5690 1.3992
H 1.6375 -1.1181 -1.6280
C 3.1518 1.7306 1.8123
H -3.8823 -2.3766 -3.2238
O 1.1479 -1.4431 2.2867
H 0.0241 0.9188 2.1827
H 3.3490 2.4075 0.9771
H -3.8693 -1.5348 -1.0143
C -1.7834 -1.3448 -1.5568
C -2.6290 -1.4724 0.7096
O 2.0745 4.4069 1.8173
C -0.4553 -1.2454 -1.0531
C -2.8590 -1.4556 -0.6406
H 0.6171 4.8619 3.4943
C 1.6005 3.5837 2.5568
C -2.0131 -1.3390 -2.9665
O 2.9398 0.4055 1.3533
H 4.0068 1.7232 2.4833
H 2.0297 -1.2262 2.6056
C -0.2460 -1.2395 0.3598
C 1.8378 2.1039 2.4859
C 1.1413 -1.0686 0.9220
C -3.4091 -1.4372 -3.5121
H 1.6730 0.6598 -0.2580
O 0.7436 3.9059 3.5465
C -1.3175 -1.3613 1.2112
H 1.7922 1.6878 3.4903
C 0.7943 1.4012 1.5880
H 1.2042 -1.1165 -4.0235
H -1.1117 -1.2439 -4.8880
H -3.3934 -1.3864 -4.5982
C 1.6250 0.3741 0.7958
H 1.8434 -1.7019 0.3708
C -0.9411 -1.2485 -3.8194
H -1.1407 -1.3821 2.2760
C 0.6181 -1.1685 -1.9805
H 0.3166 2.1068 0.9105